Calculated positions (Å) and forces (kJ/mol/Å, ±0.9), distorted molecules. Atoms in the order of the SMILES, hydrogens last

# CCc1cc(-c2ccncc2)no1

Energy above the relaxed shape: 38.7 kJ/mol

C1: at (1.691, 3.621, -1.105); force (1.1, -2.4, -1.3)
C2: at (0.833, 3.225, 0.094); force (1.5, 2.3, 1.9)
C3: at (0.241, 1.871, -0.058); force (-2.3, 1.6, -2.1)
C4: at (0.389, 0.701, 0.608); force (2.8, -2.7, 3.9)
C5: at (-0.457, -0.205, -0.092); force (0.2, -1.9, 1.0)
C6: at (-0.695, -1.629, 0.172); force (-48.0, -2.1, -77.5)
C7: at (-0.171, -2.250, 1.301); force (-9.6, -106.7, 31.3)
C8: at (-0.419, -3.603, 1.502); force (-130.2, -128.2, -158.4)
N9: at (-1.207, -4.434, 0.585); force (304.0, 174.1, 419.6)
C10: at (-1.636, -3.751, -0.412); force (-130.7, -34.3, -195.7)
C11: at (-1.451, -2.408, -0.704); force (46.2, 88.3, 33.3)
N12: at (-1.061, 0.387, -1.095); force (-1.1, 2.8, -1.3)
O13: at (-0.623, 1.703, -1.078); force (1.0, -0.4, 0.4)
H14: at (2.521, 2.927, -1.230); force (-0.7, 0.6, -0.2)
H15: at (1.101, 3.611, -2.019); force (-0.3, -0.1, -0.1)
H16: at (2.096, 4.620, -0.969); force (0.6, 1.5, 0.7)
H17: at (0.026, 3.947, 0.229); force (-0.6, -0.6, -0.1)
H18: at (1.426, 3.229, 1.008); force (-1.1, 0.0, -0.6)
H19: at (1.014, 0.515, 1.463); force (-1.0, -0.1, -1.3)
H20: at (0.420, -1.701, 2.019); force (-0.2, -4.6, 2.7)
H21: at (-0.020, -4.103, 2.375); force (-12.5, -10.7, -15.2)
H22: at (-2.215, -4.375, -1.080); force (-19.1, 27.3, -42.7)
H23: at (-1.876, -1.971, -1.595); force (0.0, -3.7, 1.8)

# CC(C)[C@H]1C[C@@H]1/C=C/[N+](=O)[O-]

Energy above the relaxed shape: 1078.8 kJ/mol

C1: at (-2.770, -0.143, 1.178); force (279.3, -48.4, -184.7)
C2: at (-1.558, 0.804, 0.706); force (-668.4, -1726.5, -1466.0)
C3: at (-1.133, 1.513, 1.535); force (712.4, 1835.2, 1554.3)
C4: at (-0.529, -0.233, 0.204); force (-149.1, 230.7, -794.6)
C5: at (-0.730, -0.743, -1.485); force (1555.4, -157.2, 1571.5)
C6: at (0.578, 0.298, -1.019); force (-837.6, 289.8, -6.4)
C7: at (1.904, 0.042, -0.803); force (-28.4, 637.3, 88.0)
C8: at (2.466, -1.040, -1.050); force (-874.1, -735.1, -377.1)
N9: at (3.614, -1.292, -0.845); force (2051.5, -99.8, 297.3)
O10: at (4.293, -2.414, -1.043); force (-376.9, 170.1, 8.6)
O11: at (4.467, -0.320, -0.497); force (-258.6, -136.1, -31.7)
H12: at (-3.061, -0.767, 0.340); force (-22.7, 10.2, -12.4)
H13: at (-3.516, 0.483, 1.468); force (-230.3, 142.7, 105.1)
H14: at (-2.436, -0.822, 1.940); force (11.0, 0.5, 62.0)
H15: at (-1.838, 1.237, -0.201); force (-89.4, 96.7, -138.5)
H16: at (-0.333, 2.364, 1.301); force (-130.8, -172.4, -11.5)
H17: at (-0.821, 1.209, 2.462); force (130.2, -191.2, 202.5)
H18: at (-1.954, 2.144, 1.989); force (29.6, 17.9, -62.4)
H19: at (0.109, -0.816, 0.683); force (169.1, -289.3, 280.6)
H20: at (-0.234, -1.649, -1.679); force (29.2, -134.4, 23.3)
H21: at (-1.304, -0.587, -2.082); force (-1183.5, 455.0, -1119.2)
H22: at (0.215, 1.430, -1.164); force (127.4, -241.7, 11.7)
H23: at (2.617, 0.873, -0.498); force (-114.1, -96.4, -14.3)
H24: at (2.127, -2.048, -1.434); force (-131.1, 142.3, 14.1)